Bond lengths and angles of NN(/C(=C/CCO)C(F)(F)F)c1nnon1 (calculated, isolated molecules, atoms numbered as in the SMILES, hydrogens last)

bond: length (Å)
N1-N2: 1.409
N2-C3: 1.422
C3=C4: 1.332
C4-C5: 1.494
C5-C6: 1.518
C6-O7: 1.421
C3-C8: 1.515
C8-F9: 1.337
C8-F10: 1.343
C8-F11: 1.330
N2-C12: 1.362
C12:N13: 1.382
N13:N14: 1.257
N14:O15: 1.374
O15:N16: 1.373
N16:C12: 1.305
N1-H17: 1.013
N1-H18: 1.016
C4-H19: 1.082
C5-H20: 1.087
C5-H21: 1.092
C6-H22: 1.092
C6-H23: 1.093
O7-H24: 0.958

angle: value (degrees)
N1-N2-C3: 117.3
N1-N2-C12: 117.0
C3-N2-C12: 119.7
N2-C3-C4: 121.7
N2-C3-C8: 115.5
C4-C3-C8: 122.5
C3-C4-C5: 127.0
C4-C5-C6: 111.0
C5-C6-O7: 107.5
C3-C8-F9: 111.9
C3-C8-F10: 111.2
C3-C8-F11: 112.2
F9-C8-F10: 106.6
F9-C8-F11: 107.8